Molecules relaxed and distorted, computed positions (Å). Atoms in the order of the SMILES, hydrogens last

CC#CCOC(=O)OCC(F)(F)F

Relaxed:
20
positions
C -3.639 0.843 2.109
C -2.483 1.357 1.384
C -1.528 1.774 0.779
C -0.373 2.282 0.050
O 0.746 1.376 0.127
C 0.670 0.348 -0.709
O -0.173 0.149 -1.540
O 1.723 -0.445 -0.473
C 1.766 -1.581 -1.320
C 2.964 -2.394 -0.896
F 3.048 -3.479 -1.673
F 4.101 -1.713 -1.022
F 2.870 -2.801 0.368
H -3.492 -0.207 2.354
H -3.793 1.392 3.035
H -4.539 0.927 1.503
H -0.622 2.451 -0.996
H -0.004 3.201 0.494
H 0.870 -2.188 -1.212
H 1.886 -1.292 -2.361

5.816 eV higher:
20
positions
C -3.667 0.775 2.094
C -2.566 1.452 1.423
C -1.478 1.781 0.846
C -0.348 2.321 0.098
O 0.775 1.309 0.191
C 0.498 0.303 -0.711
O -0.112 0.102 -1.513
O 1.770 -0.515 -0.471
C 1.853 -1.489 -1.213
C 2.938 -2.254 -0.807
F 3.099 -3.458 -1.686
F 4.063 -1.801 -1.060
F 2.910 -2.926 0.446
H -3.426 -0.229 2.335
H -3.708 1.254 3.075
H -4.680 0.742 1.540
H -0.585 2.436 -1.095
H 0.016 3.100 0.463
H 0.942 -2.079 -1.230
H 1.884 -1.229 -2.383

O=C(O)C[C@H]1C(=O)NC(=O)[C@@H]1F

Relaxed:
18
positions
O -1.595 -0.766 -0.800
C -1.483 0.383 -1.148
O -2.344 0.985 -1.979
C -0.378 1.306 -0.715
C 0.583 0.622 0.237
C -0.115 0.126 1.496
O -0.968 0.702 2.118
N 0.435 -1.099 1.820
C 1.324 -1.593 0.882
O 1.955 -2.609 0.970
C 1.332 -0.599 -0.282
F 2.627 -0.295 -0.634
H -3.022 0.332 -2.201
H 0.138 1.675 -1.601
H -0.837 2.168 -0.231
H 1.334 1.343 0.566
H 0.166 -1.614 2.642
H 0.845 -1.065 -1.137

1.273 eV higher:
18
positions
O -1.636 -0.746 -0.852
C -1.475 0.387 -1.174
O -2.390 0.976 -1.975
C -0.407 1.337 -0.714
C 0.622 0.596 0.196
C -0.041 0.169 1.583
O -0.969 0.635 2.021
N 0.461 -1.121 1.806
C 1.322 -1.591 0.891
O 1.958 -2.586 0.917
C 1.386 -0.605 -0.261
F 2.590 -0.284 -0.604
H -3.030 0.282 -2.218
H 0.124 1.615 -1.551
H -0.875 2.171 -0.277
H 1.353 1.357 0.578
H 0.216 -1.515 2.646
H 0.810 -1.067 -1.159